**Computed conformers (isolated molecules, atoms numbered as in the SMILES, hydrogens last, ±0.004 eV)**

CN(C)CNC(=O)OCN(C)C:

conformer	shape	ΔE (eV)
1	C1-N2-C4-N5 69°; N2-C4-N5-C6 -104°; C4-N5-C6-O7 -9°; N5-C6-O8-C9 174°; C6-O8-C9-N10 -98°	0.000
2	C1-N2-C4-N5 -69°; N2-C4-N5-C6 103°; C4-N5-C6-O7 10°; N5-C6-O8-C9 -178°; C6-O8-C9-N10 -178°	0.038
3	C1-N2-C4-N5 168°; N2-C4-N5-C6 103°; C4-N5-C6-O7 11°; N5-C6-O8-C9 -177°; C6-O8-C9-N10 -172°	0.039
4	C1-N2-C4-N5 -169°; N2-C4-N5-C6 83°; C4-N5-C6-O7 14°; N5-C6-O8-C9 -174°; C6-O8-C9-N10 101°	0.071
5	C1-N2-C4-N5 -68°; N2-C4-N5-C6 98°; C4-N5-C6-O7 -168°; N5-C6-O8-C9 179°; C6-O8-C9-N10 180°	0.087

CN(C)CNC(=O)OCS(C)(=O)=O:

conformer	shape	ΔE (eV)
1	C1-N2-C4-N5 -63°; N2-C4-N5-C6 98°; C4-N5-C6-O7 0°; N5-C6-O8-C9 -180°; C6-O8-C9-S10 -98°	0.000
2	C1-N2-C4-N5 64°; N2-C4-N5-C6 -92°; C4-N5-C6-O7 -9°; N5-C6-O8-C9 -167°; C6-O8-C9-S10 96°	0.024
3	C1-N2-C4-N5 169°; N2-C4-N5-C6 106°; C4-N5-C6-O7 8°; N5-C6-O8-C9 -179°; C6-O8-C9-S10 -94°	0.030
4	C1-N2-C4-N5 70°; N2-C4-N5-C6 -105°; C4-N5-C6-O7 -8°; N5-C6-O8-C9 179°; C6-O8-C9-S10 -98°	0.034
5	C1-N2-C4-N5 167°; N2-C4-N5-C6 108°; C4-N5-C6-O7 5°; N5-C6-O8-C9 -177°; C6-O8-C9-S10 82°	0.048